## Molecules in contact (calculated, gas phase, best geometry found, against the relaxed molecules far apart, ±0.1 kcal/mol)

| pair | energy gained on contact (kcal/mol) |
| --- | --- |
| CC#CC[P@@H]S with formamide, NC=O | 6.0 |
| O=C(O)C#[N+][O-] with toluene, Cc1ccccc1 | 6.4 |
| FC/N=C/Br with acetonitrile, CC#N | 5.2 |

19
CC#CC[P@@H]S and NC=O, energy gained on contact 6.0 kcal/mol
C 1.01 -0.08 2.62
C 1.21 -0.27 1.18
C 1.40 -0.40 -0.01
C 1.57 -0.59 -1.44
P -0.08 -1.08 -2.17
S 0.49 -1.75 -4.09
H 0.12 0.52 2.80
H 0.89 -1.04 3.11
H 1.87 0.43 3.05
H 2.32 -1.35 -1.65
H 1.87 0.33 -1.93
H -0.12 -2.36 -1.57
H -0.20 -0.81 -4.74
N -1.74 1.15 0.25
C -2.35 1.68 1.33
O -1.86 1.73 2.44
H -0.83 0.72 0.34
H -2.22 1.09 -0.63
H -3.34 2.08 1.11

22
O=C(O)C#[N+][O-] and Cc1ccccc1, energy gained on contact 6.4 kcal/mol
O 2.01 -1.75 -1.49
C 1.95 -1.81 -0.29
O 0.92 -1.43 0.46
C 3.03 -2.34 0.53
N 4.09 -2.79 0.74
O 5.14 -3.25 1.05
H 0.24 -1.06 -0.12
C -1.45 1.92 1.92
C -1.25 1.27 0.59
C -0.28 1.74 -0.30
C -0.10 1.14 -1.54
C -0.89 0.06 -1.93
C -1.87 -0.41 -1.05
C -2.04 0.19 0.19
H -0.49 2.11 2.41
H -2.05 1.30 2.58
H -1.95 2.88 1.81
H 0.35 2.57 -0.01
H 0.67 1.51 -2.21
H -0.74 -0.41 -2.88
H -2.49 -1.25 -1.34
H -2.80 -0.19 0.87

14
FC/N=C/Br and CC#N, energy gained on contact 5.2 kcal/mol
F 1.90 -2.13 1.21
C 1.07 -1.03 1.10
N 0.69 -0.73 -0.24
C 1.08 -1.48 -1.17
Br 0.57 -1.11 -2.96
H 1.60 -0.17 1.50
H 0.18 -1.21 1.69
H 1.72 -2.35 -1.08
C -1.54 1.84 -0.48
C -1.35 1.44 0.91
N -1.18 1.11 2.00
H -0.94 1.19 -1.11
H -2.58 1.76 -0.75
H -1.22 2.87 -0.61